Distorted molecules, computed positions (bohr) and forces (hartree/bohr, ±0.00018). Atoms in the order of the SMILES, hydrogens last

**O=C1CC[C@H]1C1CCC1**

Energy above the relaxed shape: 0.2140 hartree

21
positions, forces
O -3.560 -2.561 0.788 0.0003 -0.0206 -0.0054
C -1.332 -3.042 0.664 -0.0465 0.1123 0.0341
C 0.252 -4.996 -0.160 -0.0131 -0.0998 -0.0660
C 2.462 -3.185 -0.351 0.0026 0.0263 0.0142
C 0.891 -0.977 1.167 -0.0044 -0.2035 0.1035
C 0.704 1.514 0.803 -0.0316 0.0840 -0.0989
C -1.311 3.325 1.677 0.0478 0.0496 0.0456
C -1.165 4.738 -0.846 -0.2329 -0.1729 -0.0167
C -0.275 2.250 -2.024 0.1649 0.1452 0.0377
H -0.676 -6.076 -2.300 0.0318 0.0333 0.0669
H 0.302 -6.588 1.301 0.0075 0.0208 -0.0224
H 2.786 -2.454 -2.239 0.0087 -0.0084 -0.0020
H 4.038 -3.957 0.686 0.0137 0.0087 -0.0073
H 1.317 -1.333 3.573 -0.0078 0.0031 -0.0623
H 2.484 2.209 0.653 0.0556 0.0363 0.0153
H -0.755 4.435 3.446 -0.0102 -0.0126 -0.0210
H -2.963 2.353 2.058 -0.0373 -0.0154 0.0007
H -0.165 6.104 -1.025 0.1295 0.1653 -0.0171
H -3.500 5.409 -1.842 0.0708 -0.0152 0.0337
H 1.124 2.600 -3.661 -0.0097 -0.0095 0.0288
H -1.332 1.031 -2.619 -0.1399 -0.1272 -0.0615

**CS(=O)(=O)/C=N/OC(=O)CC=O**

Energy above the relaxed shape: 0.0641 hartree

19
positions, forces
C -4.105 0.589 -4.482 -0.0987 0.0071 -0.0334
S -3.790 -2.570 -4.024 0.1833 0.0669 -0.0283
O -2.474 -3.681 -6.068 0.0038 -0.0054 -0.0147
O -5.846 -3.592 -3.050 -0.1716 -0.0795 0.0661
C -1.586 -2.569 -1.378 -0.0042 0.0484 -0.0210
N -0.830 -0.370 -0.607 -0.0077 -0.0479 -0.0042
O 0.883 -0.825 1.481 -0.0231 -0.0294 -0.0239
C 1.756 1.287 2.293 0.0270 0.1211 0.0172
O 1.347 3.481 1.418 0.0135 -0.0802 0.0292
C 3.468 0.870 4.677 0.0088 -0.0496 -0.0639
C 5.883 2.243 4.482 0.0666 0.0176 0.0321
O 7.963 1.324 5.287 -0.0767 0.0355 -0.0357
H -5.108 1.488 -2.935 0.0043 -0.0036 0.0062
H -5.625 0.660 -6.132 0.0332 -0.0008 0.0279
H -2.546 1.602 -4.984 0.0460 0.0193 -0.0141
H -1.063 -4.397 -0.771 0.0094 -0.0159 0.0136
H 3.974 -1.155 4.825 -0.0068 0.0085 0.0005
H 2.379 1.321 6.218 -0.0223 0.0186 0.0398
H 5.621 4.307 3.785 0.0152 -0.0308 0.0067

**O=C1[C@H](OC(F)(F)F)CC[C@@H]1c1ccc(Cl)cc1**

Energy above the relaxed shape: 0.0774 hartree

28
positions, forces
O -2.740 1.869 -3.014 0.0137 -0.0675 0.0009
C -1.595 -0.158 -2.551 -0.0184 0.0955 0.0255
C -2.569 -2.786 -2.047 -0.0411 -0.0098 -0.0667
O -3.755 -2.817 0.282 0.0016 0.0254 0.0415
C -5.783 -4.244 0.584 -0.0074 -0.0067 -0.0844
F -7.736 -3.501 -0.881 0.0008 0.0096 -0.0116
F -6.607 -4.295 2.758 -0.0147 0.0099 0.0947
F -5.323 -6.587 -0.127 0.0101 -0.0302 -0.0103
C -0.225 -4.303 -2.029 0.0381 -0.0480 -0.0498
C 1.845 -2.796 -0.710 -0.0473 0.0360 0.0287
C 1.129 0.021 -1.782 0.0644 -0.0465 -0.0181
C 2.025 1.997 0.017 -0.0116 0.0204 0.0042
C 0.835 2.465 2.288 -0.0506 -0.0233 0.0487
C 1.329 4.403 4.117 0.0408 -0.0266 -0.0794
C 3.372 5.904 3.347 -0.0058 0.0391 0.0114
Cl 4.191 8.507 5.369 -0.0022 -0.0152 -0.0109
C 4.519 5.819 0.950 -0.0619 -0.0874 0.0402
C 3.912 3.675 -0.527 0.0280 0.0389 -0.0483
H -4.049 -3.304 -3.614 0.0302 0.0056 0.0279
H 0.375 -4.640 -4.159 -0.0123 0.0081 0.0391
H -0.479 -6.211 -1.258 -0.0020 0.0060 -0.0010
H 1.263 -2.798 1.431 0.0204 0.0013 -0.0372
H 3.812 -3.343 -0.987 -0.0067 -0.0004 -0.0002
H 2.248 0.180 -3.670 -0.0162 0.0011 0.0298
H -0.739 1.106 2.775 0.0147 0.0183 -0.0039
H 0.250 4.658 5.746 -0.0108 0.0028 0.0228
H 5.991 6.865 0.435 0.0539 0.0496 -0.0168
H 4.802 3.678 -2.465 -0.0077 -0.0061 0.0232

**CP(C)C1=CCC[C@H]1[SiH3]**

Energy above the relaxed shape: 0.0196 hartree

24
positions, forces
C 4.900 -1.166 1.157 0.0168 0.0246 -0.0592
P 2.369 0.796 2.517 0.0001 0.0017 -0.0030
C 1.568 -1.144 5.272 0.0004 -0.0006 -0.0005
C -0.182 -0.035 0.391 0.0010 0.0003 0.0001
C -2.395 -1.122 0.982 -0.0008 0.0000 0.0000
C -4.155 -1.249 -1.252 -0.0005 0.0001 0.0000
C -2.367 -0.784 -3.492 0.0001 -0.0004 0.0001
C -0.151 0.759 -2.366 -0.0001 0.0000 0.0000
Si -0.669 4.263 -2.725 0.0000 0.0000 0.0002
H 5.553 -0.281 -1.055 -0.0199 -0.0280 0.0693
H 4.316 -3.133 0.957 0.0009 0.0009 -0.0038
H 6.549 -1.068 2.385 0.0015 0.0015 -0.0033
H 1.157 -3.094 4.749 -0.0001 -0.0002 0.0001
H -0.059 -0.340 6.242 0.0003 0.0000 -0.0003
H 3.162 -1.112 6.575 0.0000 0.0000 0.0003
H -2.930 -1.749 2.852 0.0001 0.0000 -0.0001
H -5.150 -3.046 -1.399 0.0001 0.0000 0.0001
H -5.595 0.231 -1.114 0.0003 -0.0002 0.0001
H -3.298 0.146 -5.077 0.0000 0.0001 -0.0001
H -1.644 -2.593 -4.167 -0.0001 0.0002 0.0000
H 1.637 0.283 -3.283 -0.0001 0.0001 0.0001
H -0.742 4.914 -5.442 0.0000 -0.0001 -0.0002
H 1.355 5.735 -1.497 0.0000 0.0000 -0.0001
H -3.125 4.937 -1.579 -0.0001 0.0001 0.0001